## Reaction thermochemistry (calculated, isolated molecules, 298.15 K, ±1 kcal/mol)

reaction: type | reaction enthalpy (kcal/mol)
O=S(=O)(NC1CC2CCCC2C1)c1cnc2cnncc2c1 + chlorine, ClCl -> O=S(=O)(NC1CC2CCC(Cl)C2C1)c1cnc2cnncc2c1 + hydrogen chloride, Cl: chlorination of a saturated carbon | -30.6
O=S(=O)(NC1CC2CCCC2C1)c1cnc2cnncc2c1 + chlorine, ClCl -> O=S(=O)(NC1CC2CC(Cl)CC2C1)c1cnc2cnncc2c1 + hydrogen chloride, Cl: chlorination of a saturated carbon | -30.9
O=S(=O)(NC1CC2CCCC2C1)c1cnc2cnncc2c1 + chlorine, ClCl -> O=S(=O)(NC1CC2CCCC2C1)c1cc2cnncc2nc1Cl + hydrogen chloride, Cl: chlorination of the aromatic ring | -28.7
O=S(=O)(NC1CC2CCCC2C1)c1cnc2cnncc2c1 + chlorine, ClCl -> O=S(=O)(NC1CC2CCCC2C1)c1cnc2cnncc2c1Cl + hydrogen chloride, Cl: chlorination of the aromatic ring | -25.1
O=S(=O)(NC1CC2CCCC2C1)c1cnc2cnncc2c1 + nitric acid, O[N+](=O)[O-] -> O=[N+]([O-])c1nncc2cc(S(=O)(=O)NC3CC4CCCC4C3)cnc12 + water, O: nitration of the aromatic ring with nitric acid | -21.5
O=S(=O)(NC1CC2CCCC2C1)c1cnc2cnncc2c1 + nitric acid, O[N+](=O)[O-] -> O=[N+]([O-])c1nncc2ncc(S(=O)(=O)NC3CC4CCCC4C3)cc12 + water, O: nitration of the aromatic ring with nitric acid | -22.9
CC(=O)Nc1cc(C)[nH]n1 + methane, C -> ethane, CC + Cc1cc(NC=O)n[nH]1: exchange of groups with methane | 8.7
CC(=O)Nc1cc(C)[nH]n1 + nitric acid, O[N+](=O)[O-] -> CC(=O)Nc1n[nH]c(C)c1[N+](=O)[O-] + water, O: nitration of the aromatic ring with nitric acid | -28.3
CC(=O)Nc1cc(C)[nH]n1 + chlorine, ClCl -> CC(=O)Nc1n[nH]c(C)c1Cl + hydrogen chloride, Cl: chlorination of the aromatic ring | -24.2
CC(=O)Nc1cc(C)[nH]n1 + chlorine, ClCl -> Cc1cc(NC(=O)CCl)n[nH]1 + hydrogen chloride, Cl: chlorination of a saturated carbon | -26.7
CC(=O)Nc1cc(C)[nH]n1 + water, O -> acetic acid, CC(=O)O + Cc1cc(N)n[nH]1: hydrolysis of the C(=O)-N bond | 3.5
CC(=O)Nc1cc(C)[nH]n1 + chlorine, ClCl -> CC(=O)Nc1cc(CCl)[nH]n1 + hydrogen chloride, Cl: chlorination of a saturated carbon | -26.0